# Conformers of COc1ccc(CO)cc1Cl, calculated (gas phase, atoms numbered as in the SMILES, hydrogens last, from a machine-learned potential, ±0.1 kcal/mol)

| conformer | shape | energy above the lowest (kcal/mol) |
| --- | --- | --- |
| 1 | C1-O2-C3-C4 0°; C5-C6-C7-O8 -67°; C6-C7-O8-H19 -53° | 0.00 |
| 2 | C1-O2-C3-C4 0°; C5-C6-C7-O8 -28°; C6-C7-O8-H19 172° | 0.91 |